# Conformers of ClCc1cc(Oc2ccccc2)[nH]n1, computed (isolated molecules, atoms numbered as in the SMILES, hydrogens last, machine-learned potential, ±0.1 kcal/mol)

conformer: shape, relative energy (kcal/mol)
1: Cl1-C2-C3-C4 -68°; C4-C5-O6-C7 26°; C5-O6-C7-C8 -137°, 0.00
2: Cl1-C2-C3-C4 67°; C4-C5-O6-C7 -72°; C5-O6-C7-C8 -12°, 0.21